Conformers, calculated (gas phase, atoms numbered as in the SMILES, hydrogens last, machine-learned potential, ±0.1 kcal/mol)

**C=Cc1cccc(S(=O)(=O)NCC(C)(C)C)c1**

{"conformer": "1", "shape": "C1-C2-C3-C4 -180°; C6-C7-S8-O9 27°; C7-S8-N11-C12 -61°; S8-N11-C12-C13 -156°; N11-C12-C13-C14 -59°", "energy_above_the_lowest_kcal_per_mol": 0.00}
{"conformer": "2", "shape": "C1-C2-C3-C4 171°; C6-C7-S8-O9 -23°; C7-S8-N11-C12 -61°; S8-N11-C12-C13 -155°; N11-C12-C13-C14 -59°", "energy_above_the_lowest_kcal_per_mol": 0.10}
{"conformer": "3", "shape": "C1-C2-C3-C4 11°; C6-C7-S8-O9 29°; C7-S8-N11-C12 -60°; S8-N11-C12-C13 -158°; N11-C12-C13-C14 64°", "energy_above_the_lowest_kcal_per_mol": 0.16}
{"conformer": "4", "shape": "C1-C2-C3-C4 11°; C6-C7-S8-O9 20°; C7-S8-N11-C12 60°; S8-N11-C12-C13 153°; N11-C12-C13-C14 57°", "energy_above_the_lowest_kcal_per_mol": 0.19}
{"conformer": "5", "shape": "C1-C2-C3-C4 5°; C6-C7-S8-O9 -155°; C7-S8-N11-C12 -61°; S8-N11-C12-C13 -153°; N11-C12-C13-C14 -58°", "energy_above_the_lowest_kcal_per_mol": 0.20}

**ClCSCc1ccncc1**

{"conformer": "1", "shape": "Cl1-C2-S3-C4 66°; C2-S3-C4-C5 58°; S3-C4-C5-C6 70°", "energy_above_the_lowest_kcal_per_mol": 0.00}
{"conformer": "2", "shape": "Cl1-C2-S3-C4 -67°; C2-S3-C4-C5 -177°; S3-C4-C5-C6 91°", "energy_above_the_lowest_kcal_per_mol": 2.01}
{"conformer": "3", "shape": "Cl1-C2-S3-C4 84°; C2-S3-C4-C5 -65°; S3-C4-C5-C6 115°", "energy_above_the_lowest_kcal_per_mol": 2.69}
{"conformer": "4", "shape": "Cl1-C2-S3-C4 178°; C2-S3-C4-C5 60°; S3-C4-C5-C6 64°", "energy_above_the_lowest_kcal_per_mol": 3.96}
{"conformer": "5", "shape": "Cl1-C2-S3-C4 179°; C2-S3-C4-C5 180°; S3-C4-C5-C6 89°", "energy_above_the_lowest_kcal_per_mol": 5.23}

**Oc1cccc(Br)c1**

{"conformer": "1", "shape": "H9-O1-C2-C3 180°", "energy_above_the_lowest_kcal_per_mol": 0.00}
{"conformer": "2", "shape": "H9-O1-C2-C3 0°", "energy_above_the_lowest_kcal_per_mol": 0.07}